Enthalpies of isomers, calculated (isolated molecules, 298.15 K, from a machine-learned potential, ±2 kJ/mol):

**C6H8O5**

isomer: ΔH relative to the lowest isomer listed (kJ/mol)
- CC(=O)OCC(=O)CC(=O)O: 0
- CC(=O)O[C@@H]1COC(=O)[C@H]1O: 36
- CO[C@@H]1COC(=O)[C@H]1C(=O)O: 49
- COC(=O)C1(C=O)COOC1: 379

**C6H7NO4S**

- CS(=O)(=O)[C@@H](O)/C=C/C(=O)C#N: 0
- O=[N+]([O-])C(O)(O)Cc1cccs1: 81